Computed isomers of C9H14N2O (gas phase, 298.15 K, machine-learned potential, ±0.9 kJ/mol)

isomer,enthalpy above the lowest of these (kJ/mol)
CC(C)(C)[C@H]1C(=O)N[C@H]1CC#N,18
CC(C)(C)[C@H]1C(=O)N[C@@H]1CC#N,0